# Computed bond lengths and angles (isolated molecules, atoms numbered as in the SMILES, hydrogens last)

## C[S@@](=O)[C@@H](O)[C@@H](O)C[Si](C)(C)C

bond,length (Å)
C1-S2,1.794
S2=O3,1.499
S2-C4,1.854
C4-O5,1.388
C4-C6,1.517
C6-O7,1.425
C6-C8,1.520
C8-Si9,1.887
Si9-C10,1.868
Si9-C11,1.869
Si9-C12,1.868
C1-H13,1.087
C1-H14,1.088
C1-H15,1.088
C4-H16,1.099
O5-H17,0.978
C6-H18,1.090
O7-H19,0.961
C8-H20,1.097
C8-H21,1.094
C10-H22,1.091
C10-H23,1.091
C10-H24,1.091
C11-H25,1.090
C11-H26,1.092
C11-H27,1.091
C12-H28,1.091
C12-H29,1.091
C12-H30,1.091

angle,value (degrees)
C1-S2-O3,105.6
C1-S2-C4,98.7
O3-S2-C4,100.0
S2-C4-O5,106.9
S2-C4-C6,114.2
O5-C4-C6,110.5
C4-C6-O7,109.5
C4-C6-C8,111.8
O7-C6-C8,112.7
C6-C8-Si9,115.0
C8-Si9-C10,108.7
C8-Si9-C11,110.9
C8-Si9-C12,107.7
C10-Si9-C11,109.9

## C[S@@](=O)[C@@H](O)[C@H](O)Cc1ccc(C(F)(F)F)cc1

bond,length (Å)
C1-S2,1.796
S2=O3,1.498
S2-C4,1.844
C4-O5,1.394
C4-C6,1.533
C6-O7,1.414
C6-C8,1.525
C8-C9,1.502
C9:C10,1.395
C10:C11,1.389
C11:C12,1.390
C12-C13,1.499
C13-F14,1.338
C13-F15,1.336
C13-F16,1.343
C12:C17,1.391
C17:C18,1.388
C18:C9,1.396
C1-H19,1.087
C1-H20,1.089
C1-H21,1.088
C4-H22,1.091
O5-H23,0.968
C6-H24,1.094
O7-H25,0.972
C8-H26,1.090
C8-H27,1.090
C10-H28,1.083
C11-H29,1.080
C17-H30,1.081
C18-H31,1.082

angle,value (degrees)
C1-S2-O3,106.4
C1-S2-C4,96.8
O3-S2-C4,106.3
S2-C4-O5,109.0
S2-C4-C6,109.5
O5-C4-C6,110.6
C4-C6-O7,108.3
C4-C6-C8,111.7
O7-C6-C8,107.5
C6-C8-C9,111.9
C8-C9-C10,120.4
C8-C9-C18,120.9
C10-C9-C18,118.7
C9-C10-C11,121.0

## C[S@@](=O)[C@H](O)[C@@H](O)Cc1ccc(C(F)(F)F)cc1

bond,length (Å)
C1-S2,1.786
S2=O3,1.498
S2-C4,1.843
C4-O5,1.392
C4-C6,1.534
C6-O7,1.415
C6-C8,1.525
C8-C9,1.502
C9:C10,1.395
C10:C11,1.388
C11:C12,1.390
C12-C13,1.499
C13-F14,1.337
C13-F15,1.337
C13-F16,1.342
C12:C17,1.390
C17:C18,1.389
C18:C9,1.395
C1-H19,1.089
C1-H20,1.086
C1-H21,1.086
C4-H22,1.091
O5-H23,0.968
C6-H24,1.096
O7-H25,0.973
C8-H26,1.090
C8-H27,1.090
C10-H28,1.082
C11-H29,1.080
C17-H30,1.080
C18-H31,1.082

angle,value (degrees)
C1-S2-O3,106.8
C1-S2-C4,97.3
O3-S2-C4,105.5
S2-C4-O5,113.1
S2-C4-C6,106.0
O5-C4-C6,110.7
C4-C6-O7,108.4
C4-C6-C8,112.0
O7-C6-C8,106.9
C6-C8-C9,112.4
C8-C9-C10,120.5
C8-C9-C18,120.8
C10-C9-C18,118.7
C9-C10-C11,120.9

## C[S@@](=O)[C@H](O)[C@H](O)Cc1ccc(C(F)(F)F)cc1

bond,length (Å)
C1-S2,1.785
S2=O3,1.499
S2-C4,1.848
C4-O5,1.391
C4-C6,1.535
C6-O7,1.415
C6-C8,1.528
C8-C9,1.505
C9:C10,1.398
C10:C11,1.387
C11:C12,1.392
C12-C13,1.499
C13-F14,1.338
C13-F15,1.336
C13-F16,1.341
C12:C17,1.388
C17:C18,1.391
C18:C9,1.393
C1-H19,1.086
C1-H20,1.087
C1-H21,1.089
C4-H22,1.091
O5-H23,0.968
C6-H24,1.092
O7-H25,0.973
C8-H26,1.091
C8-H27,1.091
C10-H28,1.082
C11-H29,1.081
C17-H30,1.080
C18-H31,1.082

angle,value (degrees)
C1-S2-O3,107.0
C1-S2-C4,97.1
O3-S2-C4,105.2
S2-C4-O5,112.2
S2-C4-C6,108.0
O5-C4-C6,109.6
C4-C6-O7,108.7
C4-C6-C8,114.9
O7-C6-C8,112.2
C6-C8-C9,112.3
C8-C9-C10,120.1
C8-C9-C18,121.3
C10-C9-C18,118.6
C9-C10-C11,120.9

## C[S@@](=O)[C@H](O)[C@H](O)Cc1ccc(F)cc1

bond,length (Å)
C1-S2,1.785
S2=O3,1.499
S2-C4,1.848
C4-O5,1.391
C4-C6,1.535
C6-O7,1.416
C6-C8,1.528
C8-C9,1.504
C9:C10,1.394
C10:C11,1.391
C11:C12,1.382
C12-F13,1.344
C12:C14,1.383
C14:C15,1.390
C15:C9,1.394
C1-H16,1.086
C1-H17,1.089
C1-H18,1.087
C4-H19,1.092
O5-H20,0.968
C6-H21,1.092
O7-H22,0.973
C8-H23,1.093
C8-H24,1.092
C10-H25,1.083
C11-H26,1.080
C14-H27,1.080
C15-H28,1.081

angle,value (degrees)
C1-S2-O3,106.8
C1-S2-C4,97.1
O3-S2-C4,105.2
S2-C4-O5,112.4
S2-C4-C6,107.9
O5-C4-C6,109.9
C4-C6-O7,108.3
C4-C6-C8,114.0
O7-C6-C8,112.8
C6-C8-C9,111.7
C8-C9-C10,120.5
C8-C9-C15,120.8
C10-C9-C15,118.7
C9-C10-C11,121.2

## C[S@@](=O)[C@H](O)[C@H](O)Cc1ccco1

bond,length (Å)
C1-S2,1.785
S2=O3,1.500
S2-C4,1.849
C4-O5,1.391
C4-C6,1.535
C6-O7,1.415
C6-C8,1.528
C8-C9,1.485
C9:C10,1.357
C10:C11,1.434
C11:C12,1.353
C12:O13,1.362
O13:C9,1.366
C1-H14,1.087
C1-H15,1.089
C1-H16,1.086
C4-H17,1.091
O5-H18,0.968
C6-H19,1.091
O7-H20,0.973
C8-H21,1.090
C8-H22,1.091
C10-H23,1.076
C11-H24,1.075
C12-H25,1.074

angle,value (degrees)
C1-S2-O3,106.8
C1-S2-C4,97.1
O3-S2-C4,105.1
S2-C4-O5,112.2
S2-C4-C6,107.9
O5-C4-C6,109.7
C4-C6-O7,108.8
C4-C6-C8,114.4
O7-C6-C8,112.0
C6-C8-C9,112.3
C8-C9-C10,133.8
C8-C9-O13,116.2
C10-C9-O13,110.0
C9-C10-C11,106.5